Tautomeric equilibria (computed, isolated molecules, 298.15 K, ±0.02 eV):

tautomer A: tautomer B, ΔH (A to B) (eV), ΔG (A to B) (eV), B at equilibrium (%)
NCc1nc2ccc(F)cc2[nH]1: NCc1nc2cc(F)ccc2[nH]1, 0.003, 0.003, 47